## Conformers (computed, isolated molecules, atoms numbered as in the SMILES, hydrogens last, from a machine-learned potential, ±0.004 eV)

### C[C@H](/N=C\c1cccc(CN)c1)Oc1ccccc1

| conformer | shape | ΔE (eV) |
| --- | --- | --- |
| 1 | C1-C2-N3-C4 -109°; N3-C4-C5-C6 60°; C8-C9-C10-N11 -149°; C9-C10-N11-H30 62°; C1-C2-O13-C14 -167° | 0.000 |
| 2 | C1-C2-N3-C4 -156°; N3-C4-C5-C6 137°; C8-C9-C10-N11 -160°; C9-C10-N11-H30 70°; C1-C2-O13-C14 -92° | 0.039 |
| 3 | C1-C2-N3-C4 -162°; N3-C4-C5-C6 142°; C8-C9-C10-N11 -53°; C9-C10-N11-H30 177°; C1-C2-O13-C14 -89° | 0.061 |
| 4 | C1-C2-N3-C4 -163°; N3-C4-C5-C6 147°; C8-C9-C10-N11 -86°; C9-C10-N11-H30 -60°; C1-C2-O13-C14 -84° | 0.065 |
| 5 | C1-C2-N3-C4 136°; N3-C4-C5-C6 -56°; C8-C9-C10-N11 166°; C9-C10-N11-H30 -65°; C1-C2-O13-C14 -168° | 0.069 |

### C[C@H](/N=C/c1ccccc1)O[C@H]1C[C@@H](S(C)(=O)=O)C[C@@](C)(NO)C1

| conformer | shape | ΔE (eV) |
| --- | --- | --- |
| 1 | C1-C2-N3-C4 -111°; N3-C4-C5-C6 -1°; C1-C2-O11-C12 -158°; C2-O11-C12-C13 84°; C13-C14-S15-C16 65°; O11 on C12 equatorial; S15 on C14 equatorial; C21 on C20 axial; N22 on C20 equatorial | 0.000 |
| 2 | C1-C2-N3-C4 114°; N3-C4-C5-C6 -176°; C1-C2-O11-C12 174°; C2-O11-C12-C13 66°; C13-C14-S15-C16 -174°; O11 on C12 equatorial; S15 on C14 equatorial; C21 on C20 axial; N22 on C20 equatorial | 0.031 |
| 3 | C1-C2-N3-C4 123°; N3-C4-C5-C6 -1°; C1-C2-O11-C12 179°; C2-O11-C12-C13 136°; C13-C14-S15-C16 62°; O11 on C12 equatorial; S15 on C14 equatorial; C21 on C20 axial; N22 on C20 equatorial | 0.047 |
| 4 | C1-C2-N3-C4 -124°; N3-C4-C5-C6 180°; C1-C2-O11-C12 -67°; C2-O11-C12-C13 173°; C13-C14-S15-C16 -61°; O11 on C12 equatorial; S15 on C14 equatorial; C21 on C20 axial; N22 on C20 equatorial | 0.128 |
| 5 | C1-C2-N3-C4 113°; N3-C4-C5-C6 10°; C1-C2-O11-C12 -154°; C2-O11-C12-C13 -47°; C13-C14-S15-C16 -60°; O11 on C12 equatorial; S15 on C14 equatorial; C21 on C20 axial; N22 on C20 equatorial | 0.136 |